## Geometry, calculated (gas phase, Å, at the energy minimum)

28
C14H12ClN
C -1.269 -0.121 1.974
H -1.860 0.333 2.768
H -1.127 2.481 2.237
H 3.064 -2.303 0.271
H -0.627 -0.588 -0.711
C -0.595 0.450 -0.416
H -0.274 -4.705 -0.899
C 0.123 -3.882 -0.323
C -0.183 -2.068 1.242
C 1.179 -1.777 1.160
H 1.582 -0.958 1.740
C 1.473 -3.569 -0.405
C -0.236 2.773 -1.025
N -1.024 -1.364 2.124
Cl 2.507 -4.506 -1.433
H -0.073 1.114 -2.377
C 0.144 3.801 -2.051
H -0.527 4.185 0.563
C -0.700 -3.140 0.515
C -0.283 1.417 -1.359
C -0.886 0.821 0.902
H 1.223 3.799 -2.214
C -0.539 3.139 0.284
C -0.874 2.178 1.229
H -0.332 3.595 -3.008
H -1.750 -3.381 0.605
H -0.143 4.800 -1.731
C 2.009 -2.526 0.339
SMILES: Cc1ccc(/C=N\c2ccc(Cl)cc2)cc1

37
C14H18N2O3
H 0.958 -2.509 2.667
H 2.264 0.066 -1.540
C -2.151 1.650 -2.027
C -1.910 1.083 -0.772
N 2.102 -0.906 -1.752
C -0.946 0.072 -0.647
H -2.901 2.424 -2.116
H 0.872 -1.094 -4.142
N 0.698 -0.396 2.754
C 0.309 -1.750 3.126
C 0.834 -1.387 -1.653
H -0.725 -1.649 0.587
H 2.000 -0.223 4.375
C -1.457 1.235 -3.148
H 0.379 -1.847 4.207
C -2.699 1.576 0.411
H 2.786 -0.800 2.890
H -3.330 0.789 0.825
H 2.324 0.903 3.058
H -3.343 2.401 0.115
C 2.023 -0.118 3.292
C -0.670 -0.567 0.694
O 0.082 0.315 -5.334
O 0.571 -2.565 -1.502
H -0.718 -1.951 2.836
H -1.649 1.660 -4.123
C -0.487 0.243 -3.032
H 2.844 -1.558 -1.560
O 1.740 1.608 0.118
H 0.492 1.968 1.659
H -1.431 -0.265 1.411
C -0.232 -0.330 -1.783
H 1.487 -0.817 0.830
C 0.217 -0.217 -4.255
C 0.705 -0.211 1.308
H -2.050 1.928 1.213
C 1.011 1.240 1.009
SMILES: Cc1ccc(C=O)c(C(N)=O)c1C[C@@H](C=O)N(C)C

39
C15H17F2N3O2
O -3.790 -0.990 2.187
H 0.380 0.948 -3.615
C 4.305 -0.842 -2.050
H -2.920 1.154 3.252
N 2.465 -0.646 -0.531
C -3.117 -2.127 1.615
C 1.414 0.695 -3.882
H -2.833 3.335 2.315
F -1.138 -0.242 2.379
H -3.861 0.371 0.627
C 0.135 0.635 -0.048
H 0.903 0.690 0.726
C -2.828 2.460 1.669
O 1.843 0.883 -5.001
C 3.552 -0.276 -3.062
C 1.747 -0.091 -1.508
C -1.873 -0.180 1.183
H 4.639 -0.886 1.127
C 2.240 0.107 -2.803
H 5.447 -2.008 0.024
N -3.418 1.330 2.386
C -3.308 0.165 1.556
H 3.902 -2.440 0.782
H -0.701 2.195 1.995
H -2.361 -1.566 -0.364
C -2.023 -1.588 0.671
C -1.405 2.218 1.161
H 5.323 -1.160 -2.222
H 3.949 -0.125 -4.056
H -2.692 -2.702 2.435
C 3.723 -1.016 -0.792
H -1.095 -2.150 0.724
C -1.277 0.934 0.339
H -3.844 -2.743 1.087
H -1.872 1.032 -0.571
H -3.457 2.686 0.804
N 0.409 0.275 -1.239
C 4.481 -1.628 0.346
F -1.045 3.291 0.354
SMILES: Cc1ccc(C=O)c(/N=C/[C@@H]2[C@@H](F)CN[C@@H]3OCC[C@]32F)n1

39
C15H17F2N3O2
H 2.780 1.079 5.150
C -0.846 1.600 -3.240
H 1.914 2.134 4.018
H -0.349 -0.955 -4.114
F 1.413 -1.777 -2.398
H 0.097 -2.805 4.806
C 0.387 -1.985 4.163
C 0.493 -0.258 -0.152
C -0.528 1.328 -1.771
H -3.702 1.703 -2.317
H -0.852 -0.781 -1.692
H -1.994 2.629 -0.955
H 1.943 0.162 -2.449
H -3.214 0.041 -1.956
H 1.622 -0.970 5.601
H -0.074 1.362 -5.088
H 3.313 1.230 3.468
C -1.021 -3.015 2.390
C 0.499 -0.276 -3.979
O -2.109 0.957 -3.417
H 1.268 -0.528 -4.706
H -1.394 -2.909 1.364
C -2.847 1.040 -2.187
N 1.086 0.097 2.461
N 0.153 1.129 -4.133
H 1.474 0.153 0.090
C -0.109 -1.949 2.864
H -0.948 2.681 -3.379
N -0.228 -0.830 0.729
H -1.978 1.041 -0.167
C -0.009 -0.100 -1.552
C 1.227 -0.976 4.596
C 2.444 1.188 4.122
C -1.876 1.559 -1.118
C 1.049 -0.449 -2.582
O -1.347 -3.951 3.089
C 0.284 -0.883 2.046
F 0.426 2.226 -1.319
C 1.552 0.057 3.713
SMILES: Cc1ccc(C=O)c(/N=C/[C@@H]2[C@@H](F)CN[C@H]3OCC[C@@]23F)n1

19
C6H9BO3
C -1.432 -0.771 -0.929
C 0.217 -1.713 0.871
B 1.795 -1.573 0.852
O -0.205 0.615 0.311
H -1.855 -1.674 -1.332
C -0.958 1.383 -0.541
O 2.536 -2.688 1.099
H -0.070 -2.708 0.533
C -0.783 2.851 -0.435
H 3.476 -2.491 1.100
H -1.026 3.204 0.567
H -2.412 0.912 -2.074
O 2.437 -0.394 0.633
C -1.723 0.581 -1.317
H -0.104 -1.644 1.916
H -1.441 3.345 -1.144
H 1.815 0.324 0.484
H 0.243 3.143 -0.656
C -0.511 -0.704 0.061
SMILES: Cc1ccc(CB(O)O)o1

37
C15H20OS
C -1.038 1.789 -1.325
C 0.042 -0.469 -1.626
H -2.180 3.585 -0.985
S 3.559 -1.200 -1.440
H 3.416 -0.932 4.596
H -0.252 -1.611 1.673
H -4.403 2.452 -0.829
C -3.549 1.939 -1.274
H -2.492 -1.361 -1.345
H 4.816 -0.726 3.540
H -0.432 -2.272 -0.564
C -2.243 2.523 -0.747
H -2.424 -0.196 -2.662
H 2.559 -0.775 -2.226
H -1.099 0.137 0.055
H -2.228 2.442 0.345
C 1.573 -1.079 2.652
H 1.123 -1.072 3.637
C -2.428 -0.294 -1.572
H -0.108 2.195 -0.923
C -1.117 0.296 -1.029
H -3.606 2.105 -2.354
O 0.625 -0.081 -2.620
H -4.553 0.027 -1.407
C 1.337 -1.415 0.256
C 3.475 -0.823 1.228
C 2.701 -1.122 0.105
C 0.797 -1.378 1.541
H -1.000 1.927 -2.407
H 0.985 -2.384 -1.632
C 3.777 -0.439 3.696
C 0.456 -1.750 -0.921
C 2.930 -0.799 2.508
C -3.632 0.442 -0.995
H 3.753 0.636 3.875
H -3.665 0.280 0.087
H 4.525 -0.596 1.090
SMILES: Cc1ccc(CC(=O)C2CCCCC2)c(S)c1